Computed reaction enthalpies from bond strengths (gas phase, 298.15 K, bond dissociation enthalpies in kJ/mol, ±3 kJ/mol)

C=Cc1ccc2nc(C(N)=O)[nH]c2c1 + ammonia, N -> urea, NC(N)=O + C=Cc1ccc2nc[nH]c2c1; broken C-C in C=Cc1ccc2nc(C(N)=O)[nH]c2c1 462, N-H in ammonia, N 449; formed C-N in urea, NC(N)=O 406, C-H in C=Cc1ccc2nc[nH]c2c1 485; ΔH 911 - 891 = 20 kJ/mol